## Bonds broken and formed, calculated (gas phase, 298.15 K, bond dissociation enthalpies in kJ/mol, ±3 kJ/mol)

NCNC(=O)c1cccc([N+](=O)[O-])c1 + CCl → C[N+](=O)[O-] + NCNC(=O)c1cccc(Cl)c1: ΔH -1.9 kJ/mol
  broken: N-C in NCNC(=O)c1cccc([N+](=O)[O-])c1 306.2, C-Cl in CCl 349.7
  formed: N-C in C[N+](=O)[O-] 253.2, C-Cl in NCNC(=O)c1cccc(Cl)c1 404.6